# Geometry of N#CCOC(=O)OCCC(=O)O, C6H7NO5 (computed, isolated molecules, Å, at the energy minimum)

19
N#CCOC(=O)OCCC(=O)O C6H7NO5
C 0.0991 -2.9020 -2.2951
O 0.4616 3.9122 -0.2634
H 0.1644 4.7810 0.0355
H 1.5496 1.5946 0.1983
C -0.2834 -3.3315 -0.9439
O 0.3500 -2.5355 0.0497
H 0.0236 1.3731 -0.6411
H 0.0660 -4.3447 -0.7753
O -1.1841 -0.9334 -0.3811
O 0.4961 -0.6647 1.1099
C 0.0176 0.6633 1.3972
H -1.0647 0.6486 1.4856
C -0.2111 -1.3224 0.2055
N 0.4142 -2.5802 -3.3588
H 0.4543 0.9118 2.3579
C 0.4669 1.6280 0.3212
O -0.5246 3.3540 1.6700
C 0.0694 3.0316 0.6740
H -1.3649 -3.2837 -0.8458

Rotational constants (GHz): 2.021, 0.393, 0.350